Enthalpies of isomers, computed (gas phase, 298.15 K)

**C11H11F3N2O2 (±1.2 kJ/mol)**

isomer: ΔH relative to the lowest isomer listed (kJ/mol)
CC(=O)N/C(Cc1ccc(C(F)(F)F)cc1)=N\O: 0.0
CC(=O)N/C(Cc1ccc(C(F)(F)F)cc1)=N/O: 15.5

**C7H12N3P (±2 kJ/mol)**

CP(C)c1cncnc1CN: 0.0
CP(C)C[C@@](N)(C#N)CC#N: 23.2

**C6H7F3O (±0.8 kJ/mol)**

C/C=C/C=C/OC(F)(F)F: 1.8
C/C=C/C=C\OC(F)(F)F: 0.0
C/C=C\C=C/OC(F)(F)F: 5.0
C/C=C\C=C\OC(F)(F)F: 6.1

**C14H21N5O2S (±1.3 kJ/mol)**

N[C@@H](C(=O)N1CC[C@@H]2CSCC[C@H]2C1)c1c[nH]c(/C=N/O)n1: 13.5
N[C@@H](C(=O)N1CC[C@@H]2CSCC[C@@H]2C1)c1c[nH]c(/C=N\O)n1: 0.2
N[C@@H](C(=O)N1CC[C@H]2CSCC[C@@H]2C1)c1c[nH]c(/C=N\O)n1: 0.0
N[C@@H](C(=O)N1CC[C@H]2CSCC[C@@H]2C1)c1c[nH]c(/C=N/O)n1: 12.6

**C4H8N5OP (±2 kJ/mol)**

CP(C)NC(=O)c1nnn[nH]1: 0.0
C[P@@](C/C=N\O)n1cnnn1: 227.4

**C8H8O2S2 (±0.9 kJ/mol)**

O=C(/C=C(/O)S)Cc1cccs1: 28.6
O=C(/C=C(\O)S)Cc1cccs1: 0.0

**C14H13N3O3 (±4 kJ/mol)**

O=[N+]([O-])Cc1cnncc1OC1Cc2ccccc2C1: 286.6
COc1nc2cc(C#N)ncc2cc1/C=C/COCO: 35.4
O=C(Oc1ncno1)[C@@H]1CCc2ccc3c(c21)NCC3: 0.0

**C16H26N2O3S2 (±1.4 kJ/mol)**

C#CN(C1CCC1)[C@@](CSC)(O[C@@H]1CCC[C@H]2C[C@H]21)S(N)(=O)=O: 20.2
C#CN(C1CCC1)[C@@](CSC)(O[C@@H]1CCC[C@@H]2C[C@@H]21)S(N)(=O)=O: 12.7
C#CN(C1CCC1)[C@@](CSC)(O[C@H]1CCC[C@@H]2C[C@@H]21)S(N)(=O)=O: 0.0